# Computed enthalpies of isomers (isolated molecules, 298.15 K)

## C6H11NO3 (±0.8 kJ/mol)

isomer,relative enthalpy (kJ/mol)
C/N=C(/CCO)C(=O)OC,0
C/N=C(\CCO)C(=O)OC,9

## C7H15NOS (±0.8 kJ/mol)

isomer,relative enthalpy (kJ/mol)
C[S@](=O)[C@H]1C[N@]1C(C)(C)C,0
C[S@](=O)[C@@H]1C[N@@]1C(C)(C)C,1
C[S@](=O)[C@@H]1C[N@]1C(C)(C)C,17
C[S@](=O)[C@H]1C[N@@]1C(C)(C)C,23

## C10H14F3N5O3S (±1.3 kJ/mol)

isomer,relative enthalpy (kJ/mol)
CO[C@H](C)N1CCN(C(F)(F)F)[C@H]1S(=O)(=O)c1cnnnc1,0
CO[C@H](C)N1CCN(C(F)(F)F)[C@@H]1S(=O)(=O)c1cnnnc1,11

## C7H14N2S (±1.9 kJ/mol)

isomer,relative enthalpy (kJ/mol)
CCNC(=S)NC1CCC1,0
CC[C@]12NC[C@H]1CNCS2,49
C=C[C@H](CN)N/C=C\SC,81

## C3H5BO4 (±1.5 kJ/mol)

isomer,relative enthalpy (kJ/mol)
O=C(O)/C=C\B(O)O,0
O=C1OC[C@H]1B(O)O,48
O=CC(=O)CB(O)O,59
O=CCC(=O)B(O)O,84
O=C=C(O)CB(O)O,151
O=C(B(O)O)[C@H]1CO1,186

## C18H29N3O2 (±1.4 kJ/mol)

isomer,relative enthalpy (kJ/mol)
C(=C\[C@H]1CNC[C@@H]2CCCCCC[C@H]2C1)/CCOc1nnco1,0
C(=C/[C@H]1CNC[C@H]2CCCCCC[C@@H]2C1)/CCOc1nnco1,6
C(=C/[C@H]1CNC[C@@H]2CCCCCC[C@H]2C1)/CCOc1nnco1,9
C(=C/[C@H]1CNC[C@@H]2CCCCCC[C@@H]2C1)/CCOc1nnco1,13

## C2H3ClO4S (±0.8 kJ/mol)

isomer,relative enthalpy (kJ/mol)
O=S(=O)(O)O/C=C\Cl,0
O=S(=O)(O)O/C=C/Cl,5

## C6H5NO2 (±1.7 kJ/mol)

isomer,relative enthalpy (kJ/mol)
C=CC(=O)C(=O)CC#N,0
C=C/C=C(\O)C(=O)C#N,14
O=[N+]([O-])c1ccccc1,123